## Geometry (calculated, isolated molecules, Å, at the energy minimum)

21
C8H10N2O
C -1.22 0.81 -0.64
C -0.26 -1.31 0.31
C 0.98 -1.27 -0.53
C -1.77 2.07 -0.45
H 1.95 -2.24 -3.16
H -0.98 -1.99 -0.16
N -1.99 2.62 0.75
C -0.87 0.06 0.48
C 2.18 -0.51 -0.06
H -0.83 0.08 2.63
C -1.09 0.62 1.73
H -0.01 -1.72 1.30
H 3.04 -1.17 0.01
C -1.64 1.89 1.81
O 2.13 -1.75 -2.36
H 1.99 -0.05 0.91
H 2.44 0.27 -0.78
N 0.92 -1.88 -1.65
H -1.82 2.35 2.78
H -2.05 2.68 -1.30
H -1.07 0.43 -1.63

Structure: C/C(Cc1ccncc1)=N\O